# Enthalpies of isomers, calculated (isolated molecules, 298.15 K)

## C10H9F3O2S (±3 kJ/mol)

| isomer | relative enthalpy (kJ/mol) |
| --- | --- |
| O=C(Cc1ccccc1)SCOC(F)(F)F | 31.6 |
| O=C(Cc1ccc(C(F)(F)F)cc1)OCS | 0.0 |

## C4H9N3O3 (±1.9 kJ/mol)

| isomer | relative enthalpy (kJ/mol) |
| --- | --- |
| N[C@@H]1CN([N+](=O)[O-])CCO1 | 342.7 |
| NCCNC(=O)C[N+](=O)[O-] | 239.7 |
| NCCC(=O)NC[N+](=O)[O-] | 216.7 |
| NC(=O)C[C@@H](N)C[N+](=O)[O-] | 196.0 |
| CC(=O)NN[C@@H](N)C(=O)O | 0.0 |

## C6H2F3N3O2 (±1 kJ/mol)

| isomer | relative enthalpy (kJ/mol) |
| --- | --- |
| N#C/C=C\c1nnc(OC(F)(F)F)o1 | 4.8 |
| N#C/C=C/c1nnc(OC(F)(F)F)o1 | 0.0 |

## C10H8Cl2O (±2 kJ/mol)

| isomer | relative enthalpy (kJ/mol) |
| --- | --- |
| O=C=C(CCl)Cc1ccc(Cl)cc1 | 28.7 |
| O=C=C(CCCl)c1ccc(Cl)cc1 | 22.3 |
| O=C(/C=C/Cl)Cc1ccc(Cl)cc1 | 8.6 |
| O=C(/C=C/c1ccc(Cl)cc1)CCl | 0.0 |

## C8H12O5 (±1 kJ/mol)

| isomer | relative enthalpy (kJ/mol) |
| --- | --- |
| O=C(O)[C@@H]1CC[C@H]1C(=O)OCCO | 1.8 |
| O=C(O)[C@H]1CC[C@H]1C(=O)OCCO | 0.0 |

## C7H10O3 (±0.8 kJ/mol)

| isomer | relative enthalpy (kJ/mol) |
| --- | --- |
| C=C/C=C(/O)COC(C)=O | 8.0 |
| C=C/C=C(\O)COC(C)=O | 0.0 |

## C6H10N2O5 (±2 kJ/mol)

| isomer | relative enthalpy (kJ/mol) |
| --- | --- |
| O=[N+]([O-])[C@@H]1CC[C@H](O)C[C@H]1[N+](=O)[O-] | 634.2 |
| CC(=O)O[C@@H]1CN([N+](=O)[O-])CCO1 | 468.5 |
| CC(=O)N[C@@H](O)C(=O)OCC(N)=O | 35.1 |
| CC(=O)O[C@@H](N)C(=O)NCC(=O)O | 20.7 |
| CC(=O)OCNC(=O)NCC(=O)O | 0.0 |

## C12H11FN4O2 (±1.2 kJ/mol)

| isomer | relative enthalpy (kJ/mol) |
| --- | --- |
| O/N=C\c1cncc([C@@](O)(F)Nc2ccncc2)c1 | 6.8 |
| O/N=C/c1cncc([C@@](O)(F)Nc2ccncc2)c1 | 0.0 |